Reaction thermochemistry (calculated, isolated molecules, 298.15 K, machine-learned potential, ±3 kJ/mol)

reaction: type; reaction enthalpy (kJ/mol); ΔG (kJ/mol)
- CSc1cnc(C)nc1 + ClCl → CSc1cnc(C)nc1Cl + Cl: chlorination of the aromatic ring; -128; -126
- CSc1cnc(C)nc1 + ClCl → CSc1cnc(CCl)nc1 + Cl: chlorination of a saturated carbon; -107; -103
- CSc1cnc(C)nc1 + ClCl → Cc1ncc(SCCl)cn1 + Cl: chlorination of a saturated carbon; -112; -110
- CSc1cnc(C)nc1 + OO → Cc1ncc(S(C)=O)cn1 + O: oxidation of the sulfur atom with hydrogen peroxide; -205; -200
- CSc1cnc(C)nc1 + O[N+](=O)[O-] → CSc1cnc(C)nc1[N+](=O)[O-] + O: nitration of the aromatic ring with nitric acid; -106; -102
- NC(CS)[N+](=O)[O-] + ClCl → NC(Cl)(CS)[N+](=O)[O-] + Cl: chlorination of a saturated carbon; -113; -109
- NC(CS)[N+](=O)[O-] + 3 [H][H] → NC(N)CS + 2 O: reduction of the nitro group with hydrogen; -429; -415
- NC(CS)[N+](=O)[O-] + C → CCS + NC[N+](=O)[O-]: exchange of groups with methane; 36; 25
- NC(CS)[N+](=O)[O-] + C → CC(N)[N+](=O)[O-] + CS: exchange of groups with methane; 14; 4
- NC(CS)[N+](=O)[O-] + ClCl → NC(C(S)Cl)[N+](=O)[O-] + Cl: chlorination of a saturated carbon; -100; -96